**Electron affinities of radicals (computed, gas phase, 298.15 K, ±2 kJ/mol)**

| radical | anion | electron affinity (kJ/mol) |
| --- | --- | --- |
| Cc1cc(S)cc(C[O])c1 | Cc1cc(S)cc(C[O-])c1 | 221 |
| Cc1cc([S])cc(C(C)(C)C)c1 | Cc1cc([S-])cc(C(C)(C)C)c1 | 224 |
| Cc1cc([S])cc(CO)c1 | Cc1cc([S-])cc(CO)c1 | 239 |
| Cc1cc([S])cc(C(F)(F)F)c1 | Cc1cc([S-])cc(C(F)(F)F)c1 | 263 |
| FC(F)(F)c1cc([S])cc(Cc2ccccc2)c1 | FC(F)(F)c1cc([S-])cc(Cc2ccccc2)c1 | 270 |